# Reaction thermochemistry (computed, gas phase, 298.15 K, from a machine-learned potential, ±0.03 eV)

| reaction | type | ΔH (eV) | ΔG (eV) |
| --- | --- | --- | --- |
| CSc1nc(C(C)=O)c[nH]1 + ClCl = CSc1nc(C(C)=O)c(Cl)[nH]1 + Cl | chlorination of the aromatic ring | -1.064 | -1.040 |
| CSc1nc(C(C)=O)c[nH]1 + C#N = CSc1nc(C(C)(O)C#N)c[nH]1 | addition of hydrogen cyanide to the carbonyl group | -0.331 | 0.182 |
| CSc1nc(C(C)=O)c[nH]1 + O[N+](=O)[O-] = CSc1nc(C(C)=O)c([N+](=O)[O-])[nH]1 + O | nitration of the aromatic ring with nitric acid | -0.912 | -0.847 |
| CSc1nc(C(C)=O)c[nH]1 + CN = CN=C(C)c1c[nH]c(SC)n1 + O | imine formation with methylamine | 0.006 | 0.056 |